Calculated positions (Å), relaxed molecules. Atoms in the order of the SMILES, hydrogens last

CC(=O)NC(O)(O)CF

| atom | x (Å) | y (Å) | z (Å) |
| --- | --- | --- | --- |
| C1 | -1.226 | -2.085 | 0.891 |
| C2 | -1.002 | -0.681 | 0.407 |
| O3 | -1.911 | -0.017 | -0.085 |
| N4 | 0.251 | -0.183 | 0.553 |
| C5 | 0.681 | 1.064 | -0.082 |
| O6 | 1.882 | 1.448 | 0.480 |
| O7 | -0.261 | 2.059 | 0.116 |
| C8 | 0.902 | 0.855 | -1.571 |
| F9 | 1.762 | -0.208 | -1.777 |
| H10 | -1.378 | -2.725 | 0.024 |
| H11 | -0.393 | -2.468 | 1.474 |
| H12 | -2.134 | -2.107 | 1.487 |
| H13 | 0.997 | -0.808 | 0.805 |
| H14 | 1.670 | 1.845 | 1.331 |
| H15 | -1.129 | 1.633 | -0.012 |
| H16 | 1.342 | 1.754 | -1.994 |
| H17 | -0.052 | 0.627 | -2.045 |

Bonds of each atom but hydrogen, with their lengths:
C1: C2 1.502, H10 1.088, H11 1.086, H12 1.086
C2: C1 1.502, O3 1.229, N4 1.356
O3: C2 1.229
N4: C2 1.356, C5 1.464, H13 1.005
C5: N4 1.464, O6 1.380, O7 1.384, C8 1.520
O6: C5 1.380, H14 0.963
O7: C5 1.384, H15 0.975
C8: C5 1.520, F9 1.383, H16 1.087, H17 1.089
F9: C8 1.383

Angles: C1–C2–O3 122°, C1–C2–N4 117°, O3–C2–N4 122°, C2–N4–C5 123°, N4–C5–O6 108°, N4–C5–O7 111°, N4–C5–C8 111°, O6–C5–O7 110°, O6–C5–C8 108°, O7–C5–C8 110°, C5–C8–F9 110°

C#CCCC(=O)/C=C(\O)C#CC

| atom | x (Å) | y (Å) | z (Å) |
| --- | --- | --- | --- |
| C1 | 2.608 | 3.455 | 3.470 |
| C2 | 2.562 | 2.769 | 2.482 |
| C3 | 2.472 | 1.929 | 1.288 |
| C4 | 1.104 | 1.270 | 1.174 |
| C5 | 0.979 | 0.394 | -0.047 |
| O6 | 1.928 | 0.272 | -0.832 |
| C7 | -0.279 | -0.285 | -0.254 |
| C8 | -0.459 | -1.095 | -1.336 |
| O9 | 0.485 | -1.307 | -2.246 |
| C10 | -1.688 | -1.783 | -1.569 |
| C11 | -2.731 | -2.360 | -1.756 |
| C12 | -3.989 | -3.057 | -1.987 |
| H13 | 2.663 | 4.064 | 4.339 |
| H14 | 2.666 | 2.530 | 0.400 |
| H15 | 3.248 | 1.165 | 1.315 |
| H16 | 0.315 | 2.025 | 1.138 |
| H17 | 0.896 | 0.662 | 2.058 |
| H18 | -1.088 | -0.158 | 0.448 |
| H19 | 1.263 | -0.771 | -1.950 |
| H20 | -3.969 | -3.575 | -2.943 |
| H21 | -4.168 | -3.789 | -1.201 |
| H22 | -4.819 | -2.353 | -1.994 |

Bonds of each atom but hydrogen, with their lengths:
C1: C2 1.204, H13 1.063
C2: C1 1.204, C3 1.463
C3: C2 1.463, C4 1.523, H14 1.090, H15 1.089
C4: C3 1.523, C5 1.508, H16 1.093, H17 1.093
C5: C4 1.508, O6 1.238, C7 1.444
O6: C5 1.238
C7: C5 1.444, C8 1.364, H18 1.079
C8: C7 1.364, O9 1.328, C10 1.428
O9: C8 1.328, H19 0.990
C10: C8 1.428, C11 1.207
C11: C10 1.207, C12 1.457
C12: C11 1.457, H20 1.088, H21 1.089, H22 1.088

Angles: C1–C2–C3 179°, C2–C3–C4 111°, C3–C4–C5 113°, C4–C5–O6 120°, C4–C5–C7 117°, O6–C5–C7 122°, C5–C7–C8 121°, C7–C8–O9 123°, C7–C8–C10 122°, O9–C8–C10 115°, C8–C10–C11 179°, C10–C11–C12 180°

C7=C8 Z: C5 and O9 on the same side

O=C(Cc1ccco1)C[C@H](O)[C@H]1CO1

| atom | x (Å) | y (Å) | z (Å) |
| --- | --- | --- | --- |
| O1 | -1.165 | 0.266 | 2.344 |
| C2 | -0.250 | 0.124 | 1.558 |
| C3 | 1.101 | -0.385 | 2.039 |
| C4 | 1.751 | -1.339 | 1.106 |
| C5 | 1.728 | -2.692 | 0.996 |
| C6 | 2.509 | -3.016 | -0.161 |
| C7 | 2.942 | -1.837 | -0.663 |
| O8 | 2.492 | -0.801 | 0.096 |
| C9 | -0.395 | 0.450 | 0.093 |
| C10 | -1.686 | 1.192 | -0.215 |
| O11 | -2.826 | 0.411 | 0.082 |
| C12 | -1.759 | 1.528 | -1.675 |
| C13 | -2.271 | 2.816 | -2.124 |
| O14 | -0.861 | 2.555 | -2.098 |
| H15 | 0.953 | -0.843 | 3.014 |
| H16 | 1.747 | 0.487 | 2.168 |
| H17 | 1.219 | -3.371 | 1.658 |
| H18 | 2.720 | -3.994 | -0.556 |
| H19 | 3.555 | -1.571 | -1.503 |
| H20 | 0.471 | 1.031 | -0.233 |
| H21 | -0.361 | -0.492 | -0.464 |
| H22 | -1.698 | 2.130 | 0.351 |
| H23 | -2.781 | 0.234 | 1.028 |
| H24 | -1.824 | 0.677 | -2.345 |
| H25 | -2.614 | 3.527 | -1.383 |
| H26 | -2.696 | 2.910 | -3.114 |

Bonds of each atom but hydrogen, with their lengths:
O1: C2 1.215
C2: O1 1.215, C3 1.522, C9 1.508
C3: C2 1.522, C4 1.484, H15 1.087, H16 1.093
C4: C3 1.484, C5 1.358, O8 1.363
C5: C4 1.358, C6 1.433, H17 1.076
C6: C5 1.433, C7 1.353, H18 1.076
C7: C6 1.353, O8 1.361, H19 1.073
O8: C4 1.363, C7 1.361
C9: C2 1.508, C10 1.521, H20 1.093, H21 1.095
C10: C9 1.521, O11 1.413, C12 1.500, H22 1.096
O11: C10 1.413, H23 0.963
C12: C10 1.500, C13 1.457, O14 1.428, H24 1.085
C13: C12 1.457, O14 1.434, H25 1.083, H26 1.081
O14: C12 1.428, C13 1.434

Angles: O1–C2–C3 120°, O1–C2–C9 122°, C3–C2–C9 118°, C2–C3–C4 114°, C3–C4–C5 133°, C3–C4–O8 117°, C5–C4–O8 110°, C4–C5–C6 106°, C5–C6–C7 106°, C6–C7–O8 111°, C4–O8–C7 107°, C2–C9–C10 113°, C9–C10–O11 112°, C9–C10–C12 110°, O11–C10–C12 107°, C10–C12–C13 121°, C10–C12–O14 115°, C13–C12–O14 60°, C12–C13–O14 59°, C12–O14–C13 61°

C10 [C@H]: H22, O11, C12 anticlockwise seen from C9

C=C/C=C(/C(=O)SC)N(C)C

| atom | x (Å) | y (Å) | z (Å) |
| --- | --- | --- | --- |
| C1 | -1.523 | -0.891 | -3.379 |
| C2 | -0.841 | -1.048 | -2.237 |
| C3 | -0.866 | -0.069 | -1.171 |
| C4 | -0.091 | -0.137 | -0.066 |
| C5 | -0.169 | 0.943 | 0.962 |
| O6 | 0.797 | 1.320 | 1.589 |
| S7 | -1.793 | 1.607 | 1.233 |
| C8 | -1.342 | 2.903 | 2.395 |
| N9 | 0.884 | -1.143 | 0.090 |
| C10 | 1.127 | -1.586 | 1.455 |
| C11 | 2.126 | -0.892 | -0.631 |
| H12 | -2.115 | -0.002 | -3.559 |
| H13 | -1.507 | -1.644 | -4.154 |
| H14 | -0.249 | -1.938 | -2.069 |
| H15 | -1.529 | 0.779 | -1.284 |
| H16 | -0.826 | 2.469 | 3.245 |
| H17 | -2.270 | 3.369 | 2.715 |
| H18 | -0.701 | 3.634 | 1.913 |
| H19 | 1.625 | -2.554 | 1.416 |
| H20 | 0.176 | -1.717 | 1.969 |
| H21 | 1.746 | -0.890 | 2.027 |
| H22 | 2.724 | -1.803 | -0.629 |
| H23 | 2.711 | -0.087 | -0.172 |
| H24 | 1.906 | -0.625 | -1.662 |

Bonds of each atom but hydrogen, with their lengths:
C1: C2 1.339, H12 1.083, H13 1.081
C2: C1 1.339, C3 1.448, H14 1.082
C3: C2 1.448, C4 1.351, H15 1.082
C4: C3 1.351, C5 1.493, N9 1.410
C5: C4 1.493, O6 1.212, S7 1.775
O6: C5 1.212
S7: C5 1.775, C8 1.798
C8: S7 1.798, H16 1.085, H17 1.087, H18 1.085
N9: C4 1.410, C10 1.456, C11 1.458
C10: N9 1.456, H19 1.089, H20 1.089, H21 1.093
C11: N9 1.458, H22 1.090, H23 1.096, H24 1.087

Angles: C1–C2–C3 123°, C2–C3–C4 124°, C3–C4–C5 120°, C3–C4–N9 122°, C5–C4–N9 118°, C4–C5–O6 123°, C4–C5–S7 115°, O6–C5–S7 122°, C5–S7–C8 98°, C4–N9–C10 116°, C4–N9–C11 114°, C10–N9–C11 112°

C3=C4 Z: C2 and N9 on the same side

C=C[C@H](Br)O/C=C\N

| atom | x (Å) | y (Å) | z (Å) |
| --- | --- | --- | --- |
| C1 | -0.717 | 1.343 | 2.264 |
| C2 | -0.865 | 1.836 | 1.037 |
| C3 | -0.278 | 1.208 | -0.174 |
| Br4 | -1.781 | 0.837 | -1.452 |
| O5 | 0.387 | 0.048 | 0.129 |
| C6 | 1.203 | -0.436 | -0.883 |
| C7 | 1.107 | -1.719 | -1.233 |
| N8 | 0.243 | -2.630 | -0.642 |
| H9 | -0.155 | 0.439 | 2.439 |
| H10 | -1.161 | 1.844 | 3.111 |
| H11 | -1.430 | 2.740 | 0.855 |
| H12 | 0.338 | 1.894 | -0.755 |
| H13 | 1.917 | 0.254 | -1.306 |
| H14 | 1.791 | -2.108 | -1.972 |
| H15 | -0.526 | -2.191 | -0.159 |
| H16 | -0.071 | -3.358 | -1.260 |

Bonds of each atom but hydrogen, with their lengths:
C1: C2 1.331, H9 1.079, H10 1.080
C2: C1 1.331, C3 1.485, H11 1.081
C3: C2 1.485, Br4 2.007, O5 1.371, H12 1.090
Br4: C3 2.007
O5: C3 1.371, C6 1.387
C6: O5 1.387, C7 1.333, H13 1.079
C7: C6 1.333, N8 1.388, H14 1.079
N8: C7 1.388, H15 1.009, H16 1.005

Angles: C1–C2–C3 123°, C2–C3–Br4 108°, C2–C3–O5 112°, Br4–C3–O5 110°, C3–O5–C6 115°, O5–C6–C7 119°, C6–C7–N8 124°

C3 [C@H]: H12, Br4, O5 anticlockwise seen from C2
C6=C7 Z: O5 and N8 on the same side

C[C@H](CO)S(C)(=O)=O

| atom | x (Å) | y (Å) | z (Å) |
| --- | --- | --- | --- |
| C1 | -1.259 | 1.217 | -0.198 |
| C2 | 0.123 | 0.585 | -0.171 |
| C3 | 0.837 | 0.705 | -1.524 |
| O4 | 2.225 | 0.507 | -1.437 |
| S5 | 0.021 | -1.155 | 0.228 |
| C6 | -0.341 | -1.210 | 1.955 |
| O7 | -1.088 | -1.727 | -0.480 |
| O8 | 1.336 | -1.718 | 0.047 |
| H9 | -1.781 | 1.106 | 0.750 |
| H10 | -1.163 | 2.281 | -0.409 |
| H11 | -1.868 | 0.756 | -0.974 |
| H12 | 0.765 | 1.031 | 0.591 |
| H13 | 0.370 | 0.022 | -2.243 |
| H14 | 0.686 | 1.721 | -1.887 |
| H15 | 2.360 | -0.387 | -1.103 |
| H16 | 0.446 | -0.698 | 2.503 |
| H17 | -0.353 | -2.267 | 2.212 |
| H18 | -1.316 | -0.768 | 2.139 |

Bonds of each atom but hydrogen, with their lengths:
C1: C2 1.520, H9 1.088, H10 1.089, H11 1.089
C2: C1 1.520, C3 1.535, S5 1.788, H12 1.092
C3: C2 1.535, O4 1.405, H13 1.096, H14 1.089
O4: C3 1.405, H15 0.964
S5: C2 1.788, C6 1.765, O7 1.435, O8 1.442
C6: S5 1.765, H16 1.087, H17 1.088, H18 1.086
O7: S5 1.435
O8: S5 1.442

Angles: C1–C2–C3 112°, C1–C2–S5 111°, C3–C2–S5 107°, C2–C3–O4 113°, C2–S5–C6 105°, C2–S5–O7 109°, C2–S5–O8 107°, C6–S5–O7 108°, C6–S5–O8 107°, O7–S5–O8 119°

C2 [C@H]: H12, C3, S5 anticlockwise seen from C1

C/C=C\CBr

| atom | x (Å) | y (Å) | z (Å) |
| --- | --- | --- | --- |
| C1 | -0.752 | -1.221 | -0.796 |
| C2 | 0.595 | -0.832 | -0.280 |
| C3 | 0.911 | 0.262 | 0.422 |
| C4 | -0.044 | 1.306 | 0.863 |
| Br5 | 0.185 | 2.947 | -0.192 |
| H6 | -1.513 | -0.469 | -0.607 |
| H7 | -1.079 | -2.159 | -0.347 |
| H8 | -0.704 | -1.383 | -1.873 |
| H9 | 1.402 | -1.517 | -0.513 |
| H10 | 1.945 | 0.421 | 0.699 |
| H11 | 0.133 | 1.618 | 1.887 |
| H12 | -1.082 | 1.026 | 0.739 |

Bonds of each atom but hydrogen, with their lengths:
C1: C2 1.494, H6 1.086, H7 1.090, H8 1.090
C2: C1 1.494, C3 1.338, H9 1.084
C3: C2 1.338, C4 1.482, H10 1.082
C4: C3 1.482, Br5 1.964, H11 1.085, H12 1.082
Br5: C4 1.964

Angles: C1–C2–C3 127°, C2–C3–C4 125°, C3–C4–Br5 111°

C2=C3 Z: C1 and C4 on the same side

CCCOC(=S)CB(O)O

| atom | x (Å) | y (Å) | z (Å) |
| --- | --- | --- | --- |
| C1 | -2.665 | 0.014 | 0.581 |
| C2 | -1.638 | -0.570 | 1.540 |
| C3 | -0.570 | 0.427 | 1.936 |
| O4 | 0.155 | 0.892 | 0.777 |
| C5 | 1.201 | 0.211 | 0.338 |
| S6 | 1.817 | -1.146 | 1.040 |
| C7 | 1.758 | 0.829 | -0.901 |
| B8 | 1.724 | -0.112 | -2.186 |
| O9 | 1.920 | -1.450 | -2.138 |
| O10 | 1.527 | 0.499 | -3.385 |
| H11 | -3.170 | 0.871 | 1.026 |
| H12 | -3.422 | -0.726 | 0.326 |
| H13 | -2.195 | 0.345 | -0.343 |
| H14 | -2.124 | -0.901 | 2.460 |
| H15 | -1.156 | -1.446 | 1.105 |
| H16 | 0.138 | 0.002 | 2.643 |
| H17 | -1.010 | 1.333 | 2.346 |
| H18 | 2.816 | 1.036 | -0.720 |
| H19 | 1.256 | 1.771 | -1.106 |
| H20 | 2.061 | -1.751 | -1.229 |
| H21 | 1.575 | -0.128 | -4.110 |

Bonds of each atom but hydrogen, with their lengths:
C1: C2 1.522, H11 1.090, H12 1.089, H13 1.088
C2: C1 1.522, C3 1.514, H14 1.092, H15 1.090
C3: C2 1.514, O4 1.444, H16 1.087, H17 1.087
O4: C3 1.444, C5 1.323
C5: O4 1.323, S6 1.647, C7 1.492
S6: C5 1.647
C7: C5 1.492, B8 1.593, H18 1.093, H19 1.087
B8: C7 1.593, O9 1.353, O10 1.360
O9: B8 1.353, H20 0.968
O10: B8 1.360, H21 0.960

Angles: C1–C2–C3 113°, C2–C3–O4 111°, C3–O4–C5 120°, O4–C5–S6 125°, O4–C5–C7 111°, S6–C5–C7 124°, C5–C7–B8 115°, C7–B8–O9 124°, C7–B8–O10 117°, O9–B8–O10 120°